Enthalpies of homolysis of C#CCC(C)(C)SC, calculated (gas phase, 298.15 K, from a machine-learned potential, ±1.9 kJ/mol)

{"bond": "C-C", "radicals_formed": "[C]#C + [CH2]C(C)(C)SC", "enthalpy_of_homolysis_kj_per_mol": 519.4}
{"bond": "C-C", "radicals_formed": "C#C[CH2] + CS[C](C)C", "enthalpy_of_homolysis_kj_per_mol": 299.9}
{"bond": "C-C", "radicals_formed": "C#CC[C](C)SC + [CH3]", "enthalpy_of_homolysis_kj_per_mol": 349.4}
{"bond": "C-S", "radicals_formed": "C#CC[C](C)C + C[S]", "enthalpy_of_homolysis_kj_per_mol": 298.1}
{"bond": "C-S", "radicals_formed": "C#CCC(C)(C)[S] + [CH3]", "enthalpy_of_homolysis_kj_per_mol": 308.4}
{"bond": "C-H", "radicals_formed": "[C]#CCC(C)(C)SC + [H]", "enthalpy_of_homolysis_kj_per_mol": 557.5}
{"bond": "C-H", "radicals_formed": "C#C[CH]C(C)(C)SC + [H]", "enthalpy_of_homolysis_kj_per_mol": 366.3}
{"bond": "C-H", "radicals_formed": "C#CCC([CH2])(C)SC + [H]", "enthalpy_of_homolysis_kj_per_mol": 421.9}
{"bond": "C-H", "radicals_formed": "C#CCC(C)(C)S[CH2] + [H]", "enthalpy_of_homolysis_kj_per_mol": 390.4}